Computed tautomeric equilibria (isolated molecules, 298.15 K, ±1.7 kJ/mol)

| tautomer A | tautomer B | ΔH (A to B) (kJ/mol) | ΔG (A to B) (kJ/mol) | B at equilibrium (%) |
| --- | --- | --- | --- | --- |
| CC#CC=C(O)CCN | CC#CCC(=O)CCN | -14 | -18 | >99 |
| CC#CC=C(O)CCN | CC#CCC(O)=CCN | 14 | 13 | <1 |